**Vibrations (calculated, gas phase, harmonic)**

**C/N=C(\C[Si](C)(C)C)c1ccc(F)cc1, C12H18FNSi**

Harmonic vibrations (cm^-1): 21, 27, 49, 96, 116, 119, 148, 157, 166, 174, 189, 199, 215, 220, 232, 266, 330, 354, 367, 407, 422, 468, 510, 552, 584, 642, 648, 666, 679, 692, 706, 713, 739, 751, 789, 824, 829, 842, 859, 868, 877, 879, 958, 976, 988, 1033, 1082, 1098, 1117, 1138, 1158, 1176, 1178, 1265, 1289, 1291, 1298, 1320, 1322, 1329, 1429, 1435, 1456, 1458, 1460, 1462, 1470, 1471, 1477, 1499, 1519, 1550, 1635, 1654, 1677, 3011, 3025, 3026, 3026, 3055, 3077, 3106, 3106, 3107, 3110, 3110, 3112, 3116, 3127, 3199, 3207, 3217, 3220
Zero-point energy: 711.9 kJ/mol
Entropy at 298.15 K (vibrations below 60 cm^-1 counted as 60): 557.2 J/(mol K)
Rotational constants (GHz): 0.850, 0.318, 0.267

**C/N=C(/Cc1ccc(C#N)cc1)C(C)=O, C12H12N2O**

Harmonic vibrations (cm^-1): 27, 35, 41, 68, 106, 110, 135, 145, 208, 226, 237, 265, 285, 354, 408, 414, 426, 485, 512, 548, 561, 616, 655, 662, 697, 722, 769, 836, 859, 867, 909, 979, 983, 994, 1026, 1042, 1052, 1099, 1123, 1129, 1183, 1190, 1200, 1218, 1232, 1300, 1314, 1321, 1349, 1393, 1443, 1444, 1468, 1476, 1478, 1489, 1519, 1547, 1612, 1659, 1716, 1758, 2281, 3019, 3038, 3057, 3100, 3116, 3122, 3125, 3162, 3183, 3185, 3209, 3210
Zero-point energy: 560.6 kJ/mol
Entropy at 298.15 K (vibrations below 60 cm^-1 counted as 60): 513.8 J/(mol K)
Rotational constants (GHz): 1.304, 0.314, 0.302

**C/N=C(\Cc1ccc(C#N)cc1)C(C)=O, C12H12N2O**

Harmonic vibrations (cm^-1): 18, 43, 60, 76, 94, 122, 124, 139, 215, 220, 243, 274, 381, 402, 410, 419, 446, 485, 523, 548, 563, 586, 636, 656, 717, 735, 786, 832, 858, 872, 912, 976, 978, 1002, 1030, 1039, 1042, 1094, 1126, 1133, 1158, 1200, 1204, 1219, 1231, 1305, 1320, 1346, 1352, 1403, 1434, 1445, 1466, 1473, 1479, 1485, 1519, 1546, 1611, 1658, 1697, 1749, 2280, 3025, 3062, 3077, 3094, 3132, 3134, 3137, 3172, 3183, 3195, 3209, 3211
Zero-point energy: 562.4 kJ/mol
Entropy at 298.15 K (vibrations below 60 cm^-1 counted as 60): 511.1 J/(mol K)
Rotational constants (GHz): 1.180, 0.319, 0.282

**C/N=C(/Cc1ccc(C#N)cc1)C(F)(F)F, C11H9F3N2**

Harmonic vibrations (cm^-1): 22, 25, 44, 48, 96, 124, 144, 212, 223, 247, 271, 280, 350, 378, 407, 417, 467, 483, 518, 544, 548, 563, 628, 657, 695, 719, 766, 785, 835, 857, 869, 917, 977, 994, 1040, 1046, 1099, 1119, 1130, 1180, 1195, 1199, 1207, 1219, 1225, 1231, 1312, 1327, 1342, 1366, 1446, 1447, 1481, 1492, 1524, 1547, 1614, 1660, 1732, 2281, 3052, 3073, 3126, 3131, 3141, 3184, 3189, 3210, 3211
Zero-point energy: 477.9 kJ/mol
Entropy at 298.15 K (vibrations below 60 cm^-1 counted as 60): 510.5 J/(mol K)
Rotational constants (GHz): 1.150, 0.272, 0.257